## Proton affinities (computed, isolated molecules, 298.15 K, from a machine-learned potential, ±2 kJ/mol)

### FC1CN(S)CCO1

ion formed         atom  proton affinity (kJ/mol)
FC1C[NH+](S)CCO1   N     873
FC1CN([SH2+])CCO1  S     791
FC1CN(S)CC[OH+]1   O     756

### CC(C)C1CC(S)CCC1=O

ion formed               atom  proton affinity (kJ/mol)
CC(C)C1CC(S)CCC1=[OH+]   O     849
CC(C)C1CC([SH2+])CCC1=O  S     793

### CC(OCOc1cnon1)C(F)(F)F

ion formed                  atom  proton affinity (kJ/mol)
CC(OCOc1cno[nH+]1)C(F)(F)F  N     822
CC(OCOc1c[nH+]on1)C(F)(F)F  N     805
CC([OH+]COc1cnon1)C(F)(F)F  O     765